**Computed conformers (gas phase, atoms numbered as in the SMILES, hydrogens last, ±0.4 kJ/mol)**

CC#C[C@@H]1CC[C@H](P(C)C)C1:

conformer  shape              relative energy (kJ/mol)
1          C6-C7-P8-C9 175°   0.0
2          C6-C7-P8-C9 173°   3.3
3          C6-C7-P8-C9 -74°   3.6
4          C6-C7-P8-C9 -45°   4.1
5          C6-C7-P8-C9 -168°  4.4

C[Si](C)(C)N1C[C@@H](O)[C@@H]2NCN[C@@H]2[C@@H]1C(=O)O:

conformer  shape                                                                                                                                                                                                                relative energy (kJ/mol)
1          C1-Si2-N5-C6 164°; C6-C7-O8-H30 37°; C13-C14-C15-O16 -140°; C14-C15-O17-H38 -15°; Si2 on N5 equatorial; O8 on C7 axial; N10 on C9 axial; N12 on C13 equatorial; C15 on C14 axial; hydrogen bond O17-H···N12 1.70 Å   0.0
2          C1-Si2-N5-C6 58°; C6-C7-O8-H30 175°; C13-C14-C15-O16 -136°; C14-C15-O17-H38 -12°; hydrogen bond O17-H···N12 1.73 Å                                                                                                   13.4
3          C1-Si2-N5-C6 -59°; C6-C7-O8-H30 38°; C13-C14-C15-O16 120°; C14-C15-O17-H38 -177°                                                                                                                                     19.4
4          C1-Si2-N5-C6 -54°; C6-C7-O8-H30 -176°; C13-C14-C15-O16 -56°; C14-C15-O17-H38 176°; Si2 on N5 equatorial; O8 on C7 axial; N10 on C9 axial; N12 on C13 equatorial; C15 on C14 axial; hydrogen bond N10-H···O16 2.12 Å  20.2

C[Si](C)(C)N1C[C@@H](O)[C@@H]2NCN[C@@H]2[C@H]1C(=O)O:

conformer  shape                                                                                                                                                                                   relative energy (kJ/mol)
1          C1-Si2-N5-C6 57°; C6-C7-O8-H30 172°; C13-C14-C15-O16 -31°; C14-C15-O17-H38 -6°; Si2 on N5 axial; O8 on C7 equatorial; N10 on C9 equatorial; N12 on C13 axial; C15 on C14 axial          0.0
2          C1-Si2-N5-C6 -179°; C6-C7-O8-H30 173°; C13-C14-C15-O16 7°; C14-C15-O17-H38 -179°; Si2 on N5 equatorial; O8 on C7 equatorial; N10 on C9 equatorial; N12 on C13 axial; C15 on C14 axial   0.1
3          C1-Si2-N5-C6 -49°; C6-C7-O8-H30 175°; C13-C14-C15-O16 143°; C14-C15-O17-H38 -176°; Si2 on N5 equatorial; O8 on C7 equatorial; N10 on C9 equatorial; N12 on C13 axial; C15 on C14 axial  1.9
4          C1-Si2-N5-C6 178°; C6-C7-O8-H30 174°; C13-C14-C15-O16 17°; C14-C15-O17-H38 -177°; Si2 on N5 axial; O8 on C7 equatorial; N10 on C9 equatorial; N12 on C13 axial; C15 on C14 axial        7.7